Reaction enthalpies from bond strengths, computed (isolated molecules, 298.15 K, bond dissociation enthalpies in kJ/mol, machine-learned potential, ±2 kJ/mol):

CSC(C)C[N+](=O)[O-] + S -> CSC(C)CS + O=[NH+][O-]; broken C-N in CSC(C)C[N+](=O)[O-] 254, S-H in S 380; formed C-S in CSC(C)CS 310, N-H in O=[NH+][O-] 294; ΔH 634 - 604 = 30 kJ/mol

CSC1CCCC(S(C)(=O)=O)N1 + C -> CC + CS(=O)(=O)C1CCCC(S)N1; broken C-S in CSC1CCCC(S(C)(=O)=O)N1 308, C-H in C 438; formed C-C in CC 377, S-H in CS(=O)(=O)C1CCCC(S)N1 367; ΔH 746 - 744 = 2 kJ/mol